Molecules relaxed and distorted, calculated positions (Å). Atoms in the order of the SMILES, hydrogens last

C=C(C)[C@H](C#N)CCC(C)=O

Relaxed:
atom  x (Å)   y (Å)   z (Å)
C1    0.767   2.726   1.688
C2    1.026   1.802   0.762
C3    2.384   1.636   0.147
C4    -0.028  0.844   0.246
C5    -1.382  1.247   0.637
N6    -2.461  1.518   0.955
C7    0.227   -0.602  0.714
C8    -0.777  -1.595  0.155
C9    -0.663  -1.794  -1.342
C10   -1.760  -2.590  -1.994
O11   0.261   -1.332  -1.977
H12   -0.221  2.851   2.109
H13   1.548   3.387   2.036
H14   2.328   1.736   -0.938
H15   2.804   0.652   0.354
H16   3.072   2.387   0.529
H17   0.008   0.851   -0.846
H18   0.202   -0.622  1.804
H19   1.227   -0.888  0.393
H20   -0.631  -2.578  0.614
H21   -1.803  -1.307  0.395
H22   -1.964  -3.501  -1.431
H23   -2.675  -1.997  -1.991
H24   -1.488  -2.830  -3.018

280.6 kJ/mol higher:
atom  x (Å)   y (Å)   z (Å)
C1    0.832   2.690   1.725
C2    1.000   1.759   0.773
C3    2.382   1.629   0.236
C4    -0.022  0.871   0.207
C5    -1.381  1.243   0.705
N6    -2.520  1.505   0.989
C7    0.228   -0.584  0.753
C8    -0.893  -1.507  0.254
C9    -0.789  -1.769  -1.350
C10   -1.727  -2.666  -1.986
O11   0.263   -1.278  -1.984
H12   -0.247  2.898   2.142
H13   1.713   3.373   2.127
H14   2.375   1.802   -0.875
H15   2.818   0.617   0.391
H16   2.976   2.429   0.560
H17   -0.126  0.869   -0.880
H18   0.069   -0.551  1.698
H19   1.215   -0.849  0.403
H20   -0.532  -2.618  0.619
H21   -1.894  -1.413  0.315
H22   -2.041  -3.518  -1.415
H23   -2.705  -1.924  -2.022
H24   -1.535  -2.775  -2.981

N#CCCCOC=O

Relaxed:
atom  x (Å)   y (Å)   z (Å)
N1    -2.107  2.638   0.182
C2    -1.226  2.009   0.587
C3    -0.097  1.197   1.043
C4    0.701   0.632   -0.135
C5    -0.119  -0.291  -1.012
O6    -0.633  -1.405  -0.255
C7    0.224   -2.413  -0.064
O8    1.358   -2.453  -0.452
H9    -0.486  0.388   1.661
H10   0.540   1.816   1.672
H11   1.070   1.451   -0.753
H12   1.566   0.094   0.249
H13   -1.004  0.211   -1.394
H14   0.480   -0.667  -1.836
H15   -0.269  -3.206  0.506

197.3 kJ/mol higher:
atom  x (Å)   y (Å)   z (Å)
N1    -2.105  2.624   0.221
C2    -1.258  2.035   0.543
C3    -0.103  1.173   1.019
C4    0.662   0.683   -0.129
C5    -0.044  -0.301  -0.957
O6    -0.618  -1.375  -0.277
C7    0.225   -2.488  -0.019
O8    1.448   -2.425  -0.407
H9    -0.371  0.338   1.610
H10   0.575   1.806   1.646
H11   1.011   1.417   -0.758
H12   1.604   0.103   0.227
H13   -1.071  0.253   -1.363
H14   0.512   -0.708  -1.905
H15   -0.191  -3.211  0.467